**Binding of pairs of molecules, calculated (gas phase, best geometry found, against the relaxed molecules far apart, machine-learned potential, ±0.004 eV)**

pair: energy gained on contact (eV)
methyl formate (COC=O) with ethylene oxide (C1CO1): 0.196
O=C(S)C(=O)S with benzonitrile (N#Cc1ccccc1): 0.222
C=C[C@@](C)(N)O with dimethyl sulfide (CSC): 0.271
N=C(O)CCCl with fluoromethane (CF): 0.275
phenol (Oc1ccccc1) with hydroxylamine (NO): 0.307
C[C@@H](Cl)C(N)=O with acetonitrile (CC#N): 0.359
CC=N with hydrogen chloride (Cl): 0.391
guanidinium (NC(N)=[NH2+]) with methanethiol (CS): 0.565